**Proton affinities, calculated (gas phase, 298.15 K, ±0.5 kcal/mol)**

Oc1ccn(C(F)F)n1

ion formed	atom	proton affinity (kcal/mol)
Oc1ccn(C(F)F)[nH+]1	N	206.9
[OH2+]c1ccn(C(F)F)n1	O	168.3

Oc1ccnn1C(F)F

ion formed	atom	proton affinity (kcal/mol)
Oc1cc[nH+]n1C(F)F	N	212.5
[OH2+]c1ccnn1C(F)F	O	163.4

Oc1ccnnc1

ion formed	atom	proton affinity (kcal/mol)
Oc1cc[nH+]nc1	N	222.5
Oc1ccn[nH+]c1	N	219.2
[OH2+]c1ccnnc1	O	159.4

Oc1ccnnn1

ion formed	atom	proton affinity (kcal/mol)
Oc1cc[nH+]nn1	N	209.6
Oc1ccn[nH+]n1	N	209.4
Oc1ccnn[nH+]1	N	203.4
[OH2+]c1ccnnn1	O	156.2